**Conformers of C=C[C@@H](C#CC)OC/C=C/C(=C)C, calculated (gas phase, atoms numbered as in the SMILES, hydrogens last, machine-learned potential, ±0.4 kJ/mol)**

conformer: shape, energy above the lowest (kJ/mol)
1: C1-C2-C3-C4 -125°; C2-C3-O7-C8 175°; C3-O7-C8-C9 -67°; O7-C8-C9-C10 120°; C9-C10-C11-C12 -180°, 0.0
2: C1-C2-C3-C4 5°; C2-C3-O7-C8 169°; C3-O7-C8-C9 179°; O7-C8-C9-C10 -1°; C9-C10-C11-C12 -180°, 2.0
3: C1-C2-C3-C4 4°; C2-C3-O7-C8 -70°; C3-O7-C8-C9 172°; O7-C8-C9-C10 -2°; C9-C10-C11-C12 179°, 2.7
4: C1-C2-C3-C4 -128°; C2-C3-O7-C8 170°; C3-O7-C8-C9 177°; O7-C8-C9-C10 -3°; C9-C10-C11-C12 180°, 3.3
5: C1-C2-C3-C4 116°; C2-C3-O7-C8 172°; C3-O7-C8-C9 175°; O7-C8-C9-C10 118°; C9-C10-C11-C12 179°, 4.0